Computed geometry and vibrations (isolated molecules, Å, at the energy minimum):

**CO[C@@H]1C[C@@H](C)[C@@](NC(C)=O)(C(N)=O)[C@@H]1S(C)(=O)=O, C11H20N2O5S**

Frequencies (harmonic, cm-1): 43, 57, 62, 79, 86, 100, 109, 112, 134, 146, 154, 175, 223, 226, 246, 251, 260, 269, 276, 289, 323, 343, 355, 373, 392, 416, 462, 477, 523, 536, 556, 570, 596, 631, 675, 680, 706, 734, 758, 788, 804, 846, 868, 916, 937, 964, 973, 985, 1002, 1009, 1031, 1039, 1063, 1071, 1106, 1136, 1143, 1161, 1163, 1172, 1189, 1193, 1216, 1233, 1271, 1300, 1310, 1325, 1340, 1356, 1358, 1362, 1367, 1405, 1410, 1416, 1420, 1450, 1462, 1481, 1484, 1490, 1499, 1506, 1508, 1514, 1515, 1598, 1635, 1717, 1739, 3018, 3038, 3044, 3058, 3058, 3070, 3078, 3093, 3099, 3110, 3121, 3140, 3142, 3147, 3152, 3162, 3181, 3436, 3522, 3667
Zero-point energy: 203.0 kcal/mol
Entropy at 298.15 K (vibrations below 60 cm^-1 counted as 60): 613.7 J/(mol K)
Rotational constants (GHz): 0.453, 0.323, 0.308

39
CO[C@@H]1C[C@@H](C)[C@@](NC(C)=O)(C(N)=O)[C@@H]1S(C)(=O)=O
C 0.0946 -3.5748 0.3791
O -0.4763 -2.3442 -0.0378
C -0.9025 -1.5226 1.0293
C -2.1754 -0.8062 0.6149
C -1.7245 0.2629 -0.3886
C -2.7052 1.4209 -0.4768
C -0.2421 0.6277 0.0316
N 0.7038 0.3187 -1.0374
C 0.5877 0.6993 -2.3250
C 1.5479 0.0425 -3.2812
O -0.2298 1.5342 -2.7105
C -0.1536 2.0896 0.5296
N 0.1222 3.0206 -0.4009
O -0.3333 2.3551 1.7095
C 0.0127 -0.3070 1.2386
S 1.6851 -0.7232 1.6934
C 2.4216 0.8238 2.1041
O 2.3948 -1.2558 0.5542
O 1.5965 -1.5243 2.8792
H 0.3596 -4.1147 -0.5251
H -0.6316 -4.1600 0.9484
H 0.9896 -3.4240 0.9821
H -1.0067 -2.1042 1.9468
H -2.8968 -1.4956 0.1806
H -2.6258 -0.3335 1.4907
H -1.6389 -0.1992 -1.3700
H -2.7660 1.9602 0.4693
H -2.4296 2.1157 -1.2665
H -3.6978 1.0301 -0.7010
H 1.3783 -0.4049 -0.8278
H 0.9680 -0.5251 -4.0063
H 2.2532 -0.6205 -2.7861
H 2.0870 0.8177 -3.8199
H 0.0484 3.9775 -0.1022
H 0.0056 2.7841 -1.3804
H -0.3511 0.2315 2.1160
H 1.8327 1.3105 2.8756
H 2.4779 1.4395 1.2096
H 3.4196 0.5778 2.4607

**C=C(C)[C@@H](Cl)CCO, C6H11ClO**

Frequencies (harmonic, cm-1): 59, 62, 130, 173, 186, 208, 241, 258, 341, 419, 475, 513, 541, 666, 738, 843, 878, 927, 934, 999, 1037, 1069, 1077, 1096, 1113, 1187, 1253, 1276, 1299, 1328, 1336, 1399, 1418, 1456, 1460, 1469, 1491, 1505, 1528, 1702, 3022, 3038, 3041, 3070, 3100, 3104, 3132, 3135, 3146, 3236, 3866
Zero-point energy: 101.5 kcal/mol
Entropy at 298.15 K (vibrations below 60 cm^-1 counted as 60): 409.6 J/(mol K)
Rotational constants (GHz): 2.176, 1.111, 0.941

19
C=C(C)[C@@H](Cl)CCO
C 2.5113 0.1830 0.1007
C 1.3554 0.0658 -0.5554
C 1.2480 -0.5916 -1.8976
C 0.0982 0.5846 0.0774
Cl -0.5358 1.9692 -0.9080
C -0.9930 -0.4642 0.2219
C -2.1652 0.0116 1.0493
O -1.6746 0.3154 2.3500
H 2.5588 0.6640 1.0679
H 3.4335 -0.1990 -0.3147
H 0.6570 -1.5068 -1.8409
H 2.2341 -0.8482 -2.2777
H 0.7586 0.0694 -2.6126
H 0.3207 1.0156 1.0486
H -1.3470 -0.7744 -0.7615
H -0.5474 -1.3336 0.7118
H -2.6134 0.8946 0.5891
H -2.9196 -0.7777 1.0977
H -2.3797 0.7222 2.8540

**CC(=O)N[C@@H]1CC[C@@H]2CCNC[C@@]2(OC(F)(F)F)[C@H](O)CC1, C14H23F3N2O3**

Frequencies (harmonic, cm-1): 34, 40, 50, 53, 67, 68, 104, 120, 138, 154, 177, 190, 203, 222, 268, 276, 282, 301, 336, 347, 368, 386, 400, 410, 415, 430, 438, 459, 471, 484, 504, 529, 558, 573, 588, 621, 629, 670, 675, 705, 760, 778, 800, 815, 867, 891, 897, 911, 953, 962, 970, 991, 1006, 1015, 1017, 1046, 1059, 1062, 1073, 1093, 1103, 1114, 1133, 1140, 1146, 1166, 1174, 1182, 1193, 1199, 1225, 1247, 1255, 1260, 1270, 1278, 1282, 1306, 1312, 1322, 1331, 1352, 1359, 1363, 1375, 1380, 1388, 1398, 1405, 1412, 1417, 1429, 1437, 1452, 1479, 1481, 1482, 1489, 1492, 1495, 1499, 1507, 1515, 1535, 1546, 1738, 2930, 2932, 3013, 3020, 3024, 3042, 3053, 3056, 3059, 3062, 3068, 3071, 3086, 3093, 3096, 3120, 3137, 3147, 3153, 3170, 3551, 3643, 3844
Zero-point energy: 238.9 kcal/mol
Entropy at 298.15 K (vibrations below 60 cm^-1 counted as 60): 628.0 J/(mol K)
Rotational constants (GHz): 0.506, 0.171, 0.151

45
CC(=O)N[C@@H]1CC[C@@H]2CCNC[C@@]2(OC(F)(F)F)[C@H](O)CC1
C 4.7808 2.7991 0.7387
C 3.3893 2.2775 0.4783
O 2.4425 3.0243 0.2910
N 3.2567 0.9258 0.4691
C 1.9570 0.2910 0.3148
C 1.2396 0.2551 1.6624
C -0.2134 -0.2291 1.6696
C -1.1178 0.3510 0.5650
C -2.4265 0.8450 1.1950
C -3.3785 1.4415 0.1777
N -3.6432 0.4392 -0.8405
C -2.4299 0.0820 -1.5440
C -1.4260 -0.6065 -0.6125
O -2.0137 -1.7589 0.0691
C -2.5060 -2.8315 -0.5350
F -3.1459 -3.5552 0.3718
F -1.5363 -3.6335 -1.0509
F -3.3453 -2.5886 -1.5387
C -0.1764 -0.9831 -1.4425
O -0.5323 -1.5694 -2.6885
C 0.8795 -1.8228 -0.7067
C 2.1581 -1.0553 -0.3666
H 5.0099 3.5600 -0.0024
H 4.7945 3.2724 1.7186
H 5.5407 2.0210 0.7089
H 4.0520 0.3575 0.6997
H 1.4050 0.9561 -0.3486
H 1.8265 -0.3555 2.3552
H 1.2660 1.2790 2.0416
H -0.6362 0.0692 2.6305
H -0.2720 -1.3138 1.6643
H -0.6286 1.2217 0.1158
H -2.9160 0.0104 1.6995
H -2.1750 1.5919 1.9501
H -4.3168 1.7203 0.6556
H -2.9298 2.3540 -0.2468
H -4.3342 0.7665 -1.5001
H -1.8949 0.9607 -1.9410
H -2.6645 -0.5570 -2.3861
H 0.2612 -0.0256 -1.7302
H -0.7162 -2.4997 -2.5422
H 0.4558 -2.2878 0.1782
H 1.1567 -2.6395 -1.3733
H 2.7135 -0.8727 -1.2896
H 2.7904 -1.6869 0.2658

**CC(=O)N[C@@H]1CC[C@H]2CCNC[C@@]2(OC(F)(F)F)[C@H](O)CC1, C14H23F3N2O3**

Frequencies (harmonic, cm-1): 30, 34, 42, 54, 70, 84, 96, 133, 162, 169, 171, 177, 216, 217, 252, 261, 278, 323, 326, 339, 367, 378, 382, 407, 416, 447, 452, 478, 502, 516, 531, 545, 574, 592, 616, 625, 628, 654, 683, 712, 746, 782, 798, 813, 835, 853, 877, 908, 927, 947, 956, 976, 992, 1000, 1011, 1024, 1046, 1057, 1060, 1074, 1094, 1105, 1116, 1152, 1164, 1169, 1181, 1186, 1203, 1227, 1231, 1242, 1247, 1260, 1267, 1288, 1294, 1309, 1319, 1341, 1348, 1358, 1369, 1377, 1383, 1387, 1398, 1404, 1406, 1409, 1415, 1425, 1435, 1450, 1476, 1480, 1484, 1490, 1495, 1496, 1500, 1504, 1517, 1525, 1551, 1738, 3036, 3040, 3040, 3045, 3051, 3052, 3055, 3055, 3060, 3077, 3079, 3081, 3088, 3091, 3100, 3103, 3109, 3118, 3139, 3147, 3580, 3619, 3812
Zero-point energy: 239.3 kcal/mol
Entropy at 298.15 K (vibrations below 60 cm^-1 counted as 60): 623.8 J/(mol K)
Rotational constants (GHz): 0.532, 0.168, 0.147

45
CC(=O)N[C@@H]1CC[C@H]2CCNC[C@@]2(OC(F)(F)F)[C@H](O)CC1
C -3.0872 3.2255 2.9733
C -1.8941 3.3409 2.0554
O -1.1532 4.3109 2.0820
N -1.7244 2.3127 1.1859
C -0.5835 2.2422 0.2900
C -1.0223 1.5504 -1.0117
C 0.0478 0.7565 -1.7686
C -0.0112 -0.7730 -1.6147
C 0.7352 -1.4300 -2.7863
C 2.2421 -1.2546 -2.6500
N 2.7585 -1.8251 -1.4118
C 2.0440 -1.3596 -0.2386
C 0.5103 -1.3944 -0.2990
O -0.0391 -2.7768 -0.4396
C 0.4824 -3.8628 0.1244
F 1.5227 -4.3682 -0.5603
F 0.9198 -3.6904 1.3800
F -0.4546 -4.8026 0.1502
C -0.1213 -0.9000 1.0192
O -1.5296 -0.7183 0.8799
C 0.4639 0.3244 1.7135
C 0.6377 1.6585 0.9976
H -3.7877 4.0207 2.7267
H -2.7558 3.3804 3.9970
H -3.5952 2.2667 2.8939
H -2.2618 1.4703 1.3070
H -0.3263 3.2769 0.0651
H -1.8548 0.8846 -0.7965
H -1.4139 2.3283 -1.6673
H -0.1044 0.9329 -2.8347
H 1.0465 1.1396 -1.5613
H -1.0647 -1.0524 -1.6815
H 0.3827 -0.9888 -3.7203
H 0.5061 -2.4955 -2.8237
H 2.7620 -1.7265 -3.4825
H 2.5062 -0.1946 -2.6724
H 2.7117 -2.8317 -1.4627
H 2.4020 -1.9058 0.6334
H 2.3077 -0.3119 -0.0794
H 0.0412 -1.7103 1.7298
H -1.9022 -1.5618 0.6077
H -0.1783 0.4767 2.5835
H 1.4360 0.0307 2.1142
H 1.4705 1.6194 0.2954
H 0.9284 2.3859 1.7578

**CC(=O)Nc1cncc(CN)c1, C8H11N3O**

Frequencies (harmonic, cm-1): 29, 38, 48, 76, 124, 155, 243, 250, 299, 333, 340, 397, 472, 523, 536, 548, 612, 643, 683, 729, 764, 880, 890, 904, 948, 956, 965, 989, 1034, 1041, 1058, 1100, 1151, 1185, 1194, 1254, 1284, 1324, 1345, 1376, 1393, 1405, 1452, 1478, 1494, 1498, 1500, 1568, 1631, 1642, 1667, 1763, 3054, 3055, 3103, 3130, 3136, 3164, 3168, 3230, 3494, 3579, 3632
Zero-point energy: 118.6 kcal/mol
Entropy at 298.15 K (vibrations below 60 cm^-1 counted as 60): 457.6 J/(mol K)
Rotational constants (GHz): 1.569, 0.573, 0.434

23
CC(=O)Nc1cncc(CN)c1
C 2.4593 0.8213 3.1195
C 1.4869 0.8477 1.9652
O 0.7268 1.7761 1.7758
N 1.5225 -0.2748 1.1785
C 0.6996 -0.5911 0.0881
C 0.8471 -1.8630 -0.4771
N 0.1479 -2.2953 -1.5168
C -0.7511 -1.4556 -2.0422
C -0.9819 -0.1731 -1.5597
C -2.0473 0.7050 -2.1655
N -3.2889 0.7866 -1.3968
C -0.2348 0.2732 -0.4708
H 1.9625 0.3880 3.9869
H 3.3521 0.2376 2.9035
H 2.7373 1.8422 3.3590
H 2.1846 -0.9841 1.4408
H 1.5721 -2.5552 -0.0598
H -1.3107 -1.8267 -2.8926
H -2.2916 0.3396 -3.1628
H -1.6621 1.7179 -2.2815
H -3.6623 -0.1429 -1.2512
H -3.0995 1.1636 -0.4766
H -0.3686 1.2630 -0.0638

**CCOc1ccc2nncc(/C=N/O)c2c1OCC, C13H15N3O3**

Frequencies (harmonic, cm-1): 32, 44, 47, 68, 86, 95, 119, 134, 139, 178, 180, 245, 247, 257, 281, 292, 307, 334, 336, 359, 394, 420, 454, 506, 516, 555, 568, 596, 627, 654, 720, 750, 753, 811, 825, 835, 848, 861, 898, 914, 929, 955, 973, 989, 1000, 1051, 1080, 1085, 1116, 1146, 1148, 1169, 1173, 1186, 1187, 1234, 1283, 1296, 1308, 1310, 1313, 1338, 1383, 1393, 1408, 1411, 1432, 1437, 1446, 1494, 1495, 1498, 1509, 1511, 1525, 1531, 1535, 1574, 1611, 1657, 1673, 3021, 3023, 3048, 3054, 3067, 3076, 3129, 3136, 3136, 3142, 3175, 3210, 3212, 3227, 3838
Zero-point energy: 169.5 kcal/mol
Entropy at 298.15 K (vibrations below 60 cm^-1 counted as 60): 575.3 J/(mol K)
Rotational constants (GHz): 0.502, 0.302, 0.193

34
CCOc1ccc2nncc(/C=N/O)c2c1OCC
C -1.9395 3.9582 -1.2501
C -2.4121 2.5603 -0.9422
O -1.2771 1.8305 -0.4833
C -1.4491 0.5334 -0.1417
C -2.6903 -0.1433 -0.2283
C -2.7835 -1.4648 0.1154
C -1.6442 -2.1665 0.5653
N -1.8153 -3.4889 0.8468
N -0.8039 -4.2020 1.2431
C 0.4091 -3.6127 1.3958
C 0.6794 -2.2866 1.1453
C 2.0314 -1.7640 1.3926
N 3.0306 -2.4744 1.0359
O 4.2250 -1.8418 1.4019
C -0.4015 -1.4943 0.6818
C -0.3208 -0.1332 0.3077
O 0.8693 0.5305 0.4106
C 1.5670 0.6437 -0.8407
C 2.8921 1.3060 -0.5651
H -1.5232 4.4225 -0.3590
H -2.7731 4.5629 -1.6030
H -1.1730 3.9383 -2.0218
H -3.1813 2.5675 -0.1665
H -2.8223 2.0797 -1.8336
H -3.5673 0.3814 -0.5734
H -3.7160 -2.0050 0.0457
H 1.1889 -4.2675 1.7556
H 2.1707 -0.8066 1.8788
H 4.8918 -2.4511 1.0773
H 0.9595 1.2307 -1.5312
H 1.7054 -0.3580 -1.2569
H 2.7394 2.2892 -0.1249
H 3.4883 0.7024 0.1175
H 3.4459 1.4232 -1.4956